## Bonds broken and formed (computed, gas phase, 298.15 K, bond dissociation enthalpies in kJ/mol, machine-learned potential, ±3 kJ/mol)

COC(=O)CC(=O)Nc1cccc(N)c1 + hydrogen ([H][H]) -> COC(=O)CC(=O)Nc1ccccc1 + ammonia (N); broken C-N in COC(=O)CC(=O)Nc1cccc(N)c1 437.4, H-H in hydrogen ([H][H]) 435.4; formed C-H in COC(=O)CC(=O)Nc1ccccc1 470.8, N-H in ammonia (N) 448.6; ΔH 872.8 - 919.4 = -46.6 kJ/mol

COC(=O)CC(=O)Nc1cccc(O)c1 + hydrogen chloride (Cl) -> COC(=O)CCl + O=CNc1cccc(O)c1; broken C-C in COC(=O)CC(=O)Nc1cccc(O)c1 355.5, Cl-H in hydrogen chloride (Cl) 431.1; formed C-Cl in COC(=O)CCl 318.9, C-H in O=CNc1cccc(O)c1 393.8; ΔH 786.6 - 712.7 = 73.9 kJ/mol

COC(=O)CC(=O)Nc1cccc([N+](=O)[O-])c1 + hydrogen ([H][H]) -> COC(=O)CC(=O)Nc1ccccc1 + O=[NH+][O-]; broken C-N in COC(=O)CC(=O)Nc1cccc([N+](=O)[O-])c1 307.9, H-H in hydrogen ([H][H]) 435.4; formed C-H in COC(=O)CC(=O)Nc1ccccc1 470.8, N-H in O=[NH+][O-] 294.5; ΔH 743.3 - 765.3 = -22.0 kJ/mol